Conformers (computed, gas phase, atoms numbered as in the SMILES, hydrogens last, ±0.4 kJ/mol)

**C[Si@@](CN)(C/C=N/O)[C@H]1SCC[C@@H]1C(F)(F)F**

conformer: shape | ΔE (kJ/mol)
1: C1-Si2-C3-N4 64°; Si2-C3-N4-H23 75°; C1-Si2-C5-C6 174°; Si2-C5-C6-N7 -113°; C6-N7-O8-H28 172° | 0.00
2: C1-Si2-C3-N4 -59°; Si2-C3-N4-H23 -173°; C1-Si2-C5-C6 48°; Si2-C5-C6-N7 108°; C6-N7-O8-H28 -176° | 0.04
3: C1-Si2-C3-N4 51°; Si2-C3-N4-H23 171°; C1-Si2-C5-C6 42°; Si2-C5-C6-N7 104°; C6-N7-O8-H28 -179° | 0.71
4: C1-Si2-C3-N4 -46°; Si2-C3-N4-H23 72°; C1-Si2-C5-C6 174°; Si2-C5-C6-N7 100°; C6-N7-O8-H28 -178° | 1.05
5: C1-Si2-C3-N4 -68°; Si2-C3-N4-H23 -78°; C1-Si2-C5-C6 175°; Si2-C5-C6-N7 0°; C6-N7-O8-H28 178° | 1.53

**C[Si@@](CN)(C/C=N/O)[C@H]1SCC[C@H]1C(F)(F)F**

1: C1-Si2-C3-N4 155°; Si2-C3-N4-H23 -178°; C1-Si2-C5-C6 -178°; Si2-C5-C6-N7 -119°; C6-N7-O8-H28 173° | 0.00
2: C1-Si2-C3-N4 171°; Si2-C3-N4-H23 167°; C1-Si2-C5-C6 -70°; Si2-C5-C6-N7 -100°; C6-N7-O8-H28 176° | 0.55
3: C1-Si2-C3-N4 70°; Si2-C3-N4-H23 75°; C1-Si2-C5-C6 -171°; Si2-C5-C6-N7 93°; C6-N7-O8-H28 -177° | 2.64
4: C1-Si2-C3-N4 176°; Si2-C3-N4-H23 75°; C1-Si2-C5-C6 -78°; Si2-C5-C6-N7 99°; C6-N7-O8-H28 -178° | 3.25
5: C1-Si2-C3-N4 70°; Si2-C3-N4-H23 175°; C1-Si2-C5-C6 -168°; Si2-C5-C6-N7 -98°; C6-N7-O8-H28 177° | 5.34

**C[Si@@](CN)(C/C=N\O)[C@@H]1SCC[C@H]1C(F)(F)F**

1: C1-Si2-C3-N4 70°; Si2-C3-N4-H23 -165°; C1-Si2-C5-C6 160°; Si2-C5-C6-N7 90°; C6-N7-O8-H28 177°; hydrogen bond N4-H···O8 2.27 Å | 0.00
2: C1-Si2-C3-N4 67°; Si2-C3-N4-H23 -166°; C1-Si2-C5-C6 162°; Si2-C5-C6-N7 86°; C6-N7-O8-H28 177° | 0.40
3: C1-Si2-C3-N4 -60°; Si2-C3-N4-H23 175°; C1-Si2-C5-C6 68°; Si2-C5-C6-N7 -93°; C6-N7-O8-H28 -178° | 3.39
4: C1-Si2-C3-N4 -166°; Si2-C3-N4-H23 -74°; C1-Si2-C5-C6 -173°; Si2-C5-C6-N7 90°; C6-N7-O8-H28 176° | 4.00
5: C1-Si2-C3-N4 -59°; Si2-C3-N4-H23 -173°; C1-Si2-C5-C6 71°; Si2-C5-C6-N7 114°; C6-N7-O8-H28 175° | 6.14